## Computed reaction energies (isolated molecules, 298.15 K, machine-learned potential, ±0.04 eV)

reaction: type; heat of reaction (eV); Gibbs energy of reaction (eV)
- CSC(CCOC(C)=O)COC(C)=O + water (O) -> acetic acid (CC(=O)O) + CSC(CO)CCOC(C)=O: hydrolysis of the C(=O)-O bond; 0.133; 0.044
- CSC(CCOC(C)=O)COC(C)=O + methane (C) -> ethyl acetate (CCOC(C)=O) + CSCCCOC(C)=O: exchange of groups with methane; 0.186; 0.039
- CSC(CCOC(C)=O)COC(C)=O + chlorine (ClCl) -> CSC(COC(C)=O)C(Cl)COC(C)=O + hydrogen chloride (Cl): chlorination of a saturated carbon; -1.272; -1.211
- CSC(CCOC(C)=O)COC(C)=O + hydrogen peroxide (OO) -> CC(=O)OCCC(COC(C)=O)S(C)=O + water (O): oxidation of the sulfur atom with hydrogen peroxide; -2.224; -2.141